Distorted molecules, calculated positions (pm), relaxed positions (pm), forces (nN, ±0.014) and work on the way back, half of force times distance (zJ). Atoms in the order of the SMILES, hydrogens last

C=C(C)/C=C/c1cccc(NC(C)=O)c1

Positions:
C1 -62.1 354.6 -259.3
C2 -76.0 337.4 -129.9
C3 -136.3 445.0 -37.7
C4 -45.1 203.0 -78.6
C5 -53.3 171.0 51.6
C6 -32.4 41.4 113.1
C7 -47.1 22.0 247.3
C8 -20.1 -97.8 315.2
C9 19.7 -211.5 232.1
C10 43.8 -187.4 89.5
N11 82.6 -303.7 28.8
C12 113.4 -312.2 -112.9
C13 164.4 -458.5 -145.5
O14 103.6 -225.2 -194.6
C15 10.0 -71.2 31.5
H16 -25.5 276.8 -330.2
H17 -79.0 447.4 -300.0
H18 -221.1 414.7 12.5
H19 -141.6 536.1 -97.2
H20 -57.0 462.2 42.2
H21 -7.2 131.8 -145.4
H22 -93.7 253.3 118.4
H23 -79.9 106.6 306.3
H24 -35.6 -113.7 416.6
H25 35.6 -301.1 273.4
H26 93.6 -387.2 75.1
H27 140.0 -529.9 -73.2
H28 126.8 -481.9 -254.3
H29 269.2 -449.6 -166.0
H30 16.3 -57.5 -75.1

Relaxed positions:
C1 -60.3 356.6 -261.7
C2 -77.5 334.4 -130.5
C3 -125.3 442.6 -38.4
C4 -48.9 202.4 -75.6
C5 -61.5 169.3 54.0
C6 -32.8 38.3 113.0
C7 -48.4 22.0 250.8
C8 -21.6 -100.6 310.6
C9 20.9 -207.7 233.9
C10 36.8 -192.5 95.7
N11 80.3 -305.5 24.0
C12 112.3 -315.9 -108.7
C13 164.1 -451.9 -149.3
O14 103.1 -224.6 -188.3
C15 9.9 -70.2 35.4
H16 -25.7 278.0 -327.4
H17 -80.4 453.4 -305.4
H18 -218.8 414.2 10.3
H19 -141.8 535.1 -93.1
H20 -52.3 461.9 40.3
H21 -14.7 128.4 -147.1
H22 -95.4 244.6 124.3
H23 -81.4 105.6 310.9
H24 -33.5 -112.6 417.3
H25 42.2 -303.1 280.4
H26 93.4 -388.4 79.1
H27 137.4 -530.8 -79.4
H28 124.9 -475.6 -247.7
H29 272.6 -446.6 -156.6
H30 22.7 -61.1 -71.0

Forces:
C1 1.561 -2.331 -2.432
C2 -1.532 -1.892 2.622
C3 7.159 0.050 -1.159
C4 -0.258 1.880 2.268
C5 -2.210 2.319 1.427
C6 1.506 -2.776 -2.560
C7 -0.196 0.860 2.911
C8 1.160 -3.992 -7.042
C9 -1.274 10.930 -1.517
C10 -1.830 -3.468 6.711
N11 1.288 2.734 -9.119
C12 0.157 -4.192 3.559
C13 -1.616 4.148 -5.924
O14 -0.026 0.567 0.136
C15 -0.721 4.307 -0.267
H16 -0.436 0.936 1.468
H17 -0.878 3.185 -1.726
H18 -3.219 -0.762 1.006
H19 -0.872 0.008 0.511
H20 -1.554 0.091 -1.226
H21 0.569 -1.206 -1.796
H22 1.018 -1.941 -0.898
H23 0.013 0.153 0.096
H24 -0.422 0.079 2.566
H25 1.066 -5.280 2.237
H26 0.278 -2.492 2.294
H27 -0.503 -1.767 1.354
H28 0.283 0.209 3.672
H29 1.257 -0.139 0.763
H30 0.229 -0.218 0.068

Work:
C1 2
C2 3
C3 40
C4 3
C5 9
C6 4
C7 5
C8 21
C9 19
C10 36
N11 18
C12 15
C13 25
O14 1
C15 2
H16 3
H17 15
H18 -5
H19 1
H20 -3
H21 1
H22 5
H23 0
H24 0
H25 17
H26 6
H27 -3
H28 13
H29 6
H30 1

Sum of the work: 260 zJ. Energy above the relaxed shape: 263 zJ

CC(C)c1cccc(/C=C/B(O)O)c1

Positions:
C1 -268.0 -39.0 -254.9
C2 -129.0 26.9 -222.5
C3 -107.5 147.9 -306.9
C4 -106.1 52.3 -65.9
C5 -206.7 111.8 -1.3
C6 -192.0 122.9 139.8
C7 -88.7 85.2 193.8
C8 21.6 9.2 139.2
C9 147.6 -46.5 198.2
C10 255.2 -105.1 146.5
B11 362.7 -152.3 235.0
O12 372.5 -136.4 389.3
O13 477.4 -203.6 185.8
C14 -3.4 -14.9 -14.7
H15 -340.6 8.4 -226.3
H16 -273.0 -63.6 -369.3
H17 -284.9 -146.6 -204.4
H18 -49.9 -76.7 -267.8
H19 -112.7 121.6 -404.2
H20 -3.2 190.8 -281.8
H21 -200.8 222.8 -276.4
H22 -285.3 148.3 -54.9
H23 -259.6 178.9 198.0
H24 -54.9 86.3 313.7
H25 148.4 -26.2 315.4
H26 248.7 -115.9 47.9
H27 445.2 -177.6 427.8
H28 471.8 -198.6 87.3
H29 80.6 -71.5 -51.6

Relaxed positions:
C1 -262.0 -46.1 -257.1
C2 -127.8 17.8 -222.4
C3 -109.6 149.3 -298.3
C4 -111.5 38.9 -73.6
C5 -206.6 110.3 0.0
C6 -190.3 129.5 136.5
C7 -78.6 78.0 201.4
C8 18.7 7.8 130.1
C9 135.7 -43.4 202.0
C10 246.2 -98.9 148.9
B11 363.4 -148.1 237.9
O12 353.0 -138.5 373.5
O13 479.0 -201.2 186.8
C14 -0.1 -11.1 -7.4
H15 -344.6 20.4 -231.7
H16 -267.8 -66.5 -364.0
H17 -276.4 -139.6 -203.3
H18 -48.6 -50.5 -253.8
H19 -116.6 132.8 -405.9
H20 -12.8 194.2 -276.3
H21 -186.9 220.8 -270.0
H22 -294.1 150.6 -49.3
H23 -264.7 184.3 192.6
H24 -65.9 92.6 307.9
H25 131.3 -33.5 310.0
H26 252.7 -107.8 40.8
H27 431.7 -171.3 417.3
H28 480.2 -203.7 91.3
H29 73.2 -66.9 -64.3

Forces:
C1 12.578 -12.423 -5.532
C2 1.390 -6.709 -0.259
C3 -0.514 4.477 6.930
C4 -1.096 -3.590 -10.265
C5 1.530 0.439 5.713
C6 -12.542 5.816 -8.632
C7 20.526 -8.772 14.726
C8 -2.168 -1.042 -9.562
C9 -4.248 3.725 6.865
C10 -3.382 1.658 4.056
B11 4.796 -0.221 8.606
O12 -5.391 1.578 -7.637
O13 0.323 -0.373 -3.142
C14 5.884 0.520 11.825
H15 -12.583 9.019 4.388
H16 -0.026 1.172 3.248
H17 1.354 3.620 -1.455
H18 -2.787 5.330 2.632
H19 -0.428 -0.698 -5.189
H20 -2.983 -0.302 -0.787
H21 4.220 -2.225 -1.596
H22 -3.367 1.621 -1.596
H23 -1.834 0.610 0.584
H24 -3.018 1.254 -4.323
H25 0.144 -0.943 -3.734
H26 0.857 -1.268 -6.518
H27 3.108 -1.753 0.643
H28 0.622 -0.517 2.043
H29 -0.965 -0.002 -2.029

Work:
C1 88
C2 31
C3 33
C4 67
C5 3
C6 23
C7 191
C8 47
C9 44
C10 25
B11 14
O12 111
O13 -2
C14 54
H15 67
H16 7
H17 18
H18 86
H19 1
H20 12
H21 26
H22 12
H23 5
H24 33
H25 12
H26 20
H27 -30
H28 8
H29 16

Sum of the work: 1025 zJ. Energy above the relaxed shape: 1067 zJ